# Conformers of C=C/C=C(\C(=O)C1CC1)C1CCC1 (computed, gas phase, atoms numbered as in the SMILES, hydrogens last, ±0.004 eV)

| conformer | shape | energy above the lowest (eV) |
| --- | --- | --- |
| 1 | C1-C2-C3-C4 -179°; C3-C4-C5-O6 -34°; C4-C5-C7-C8 -156°; C3-C4-C10-C11 22° | 0.000 |
| 2 | C1-C2-C3-C4 179°; C3-C4-C5-O6 128°; C4-C5-C7-C8 -144°; C3-C4-C10-C11 141° | 0.019 |
| 3 | C1-C2-C3-C4 -179°; C3-C4-C5-O6 -33°; C4-C5-C7-C8 -153°; C3-C4-C10-C11 -83° | 0.047 |
| 4 | C1-C2-C3-C4 177°; C3-C4-C5-O6 139°; C4-C5-C7-C8 -149°; C3-C4-C10-C11 -89° | 0.069 |
| 5 | C1-C2-C3-C4 -179°; C3-C4-C5-O6 -38°; C4-C5-C7-C8 -151°; C3-C4-C10-C11 29° | 0.072 |